Computed vibrations (gas phase, harmonic)

CCCC(=O)B(O)O, C4H9BO3

Vibrational wavenumbers, cm⁻¹: 54, 66, 77, 154, 192, 250, 302, 342, 394, 457, 544, 611, 686, 698, 744, 772, 895, 914, 1019, 1040, 1062, 1072, 1105, 1194, 1261, 1294, 1334, 1383, 1414, 1418, 1474, 1486, 1503, 1508, 1515, 1702, 3034, 3038, 3044, 3077, 3105, 3116, 3120, 3776, 3847
Zero-point energy: 365 kJ/mol
Entropy at 298.15 K (vibrations below 60 cm^-1 counted as 60): 400.4 J/(mol K)
Rotational constants (GHz): 3.348, 1.177, 0.938

C[C@@](CCc1nnns1)(c1nn[nH]n1)N1CCC[C@H](O)CC1, C12H20N8OS

Vibrational wavenumbers, cm⁻¹: 27, 47, 48, 64, 70, 78, 85, 114, 125, 157, 164, 186, 227, 254, 266, 292, 309, 330, 352, 356, 376, 380, 404, 425, 438, 472, 501, 514, 541, 574, 588, 612, 650, 663, 670, 719, 727, 735, 740, 771, 791, 805, 876, 881, 911, 924, 944, 962, 973, 986, 1003, 1028, 1032, 1044, 1051, 1066, 1082, 1090, 1120, 1132, 1135, 1142, 1150, 1175, 1187, 1196, 1222, 1231, 1245, 1262, 1269, 1278, 1285, 1295, 1307, 1319, 1346, 1348, 1370, 1385, 1388, 1397, 1410, 1410, 1414, 1423, 1433, 1451, 1467, 1470, 1471, 1479, 1487, 1494, 1500, 1504, 1514, 1520, 1523, 1540, 2975, 2986, 3025, 3032, 3036, 3040, 3044, 3055, 3064, 3073, 3086, 3093, 3098, 3106, 3120, 3126, 3151, 3163, 3661, 3840
Zero-point energy: 909 kJ/mol
Entropy at 298.15 K (vibrations below 60 cm^-1 counted as 60): 613.0 J/(mol K)
Rotational constants (GHz): 0.387, 0.229, 0.177